**Calculated proton affinities (gas phase, 298.15 K, ±1.9 kJ/mol)**

OB(O)C1CCO1:

ion formed        atom  proton affinity (kJ/mol)
OB(O)C1CC[OH+]1   O     848.9
OB([OH2+])C1CCO1  O     740.8

OCC1CCO1:

ion formed    atom  proton affinity (kJ/mol)
OCC1CC[OH+]1  O     847.4

SC1CCO1:

ion formed    atom  proton affinity (kJ/mol)
[SH2+]C1CCO1  S     788.5

[SiH3]C1CCO1:

ion formed        atom  proton affinity (kJ/mol)
[SiH3]C1CC[OH+]1  O     827.3

c1ccc(OC2CCO2)cc1:

ion formed             atom  proton affinity (kJ/mol)
c1ccc([OH+]C2CCO2)cc1  O     806.2

C#CC=CC1CC1OC:

ion formed         atom  proton affinity (kJ/mol)
C#CC=CC1CC1[OH+]C  O     838.9

C#CC=CC1CC1c1ccc(OC)cc1:

ion formed                   atom  proton affinity (kJ/mol)
C#CC=CC1CC1c1ccc([OH+]C)cc1  O     792.4

C#CCC1CC1C=CNC(C)=O:

ion formed               atom  proton affinity (kJ/mol)
C#CCC1CC1C=CNC(C)=[OH+]  O     904.7